Computed effects of one substituent (gas phase, 298.15 K, from a machine-learned potential, ±0.5 kcal/mol):

Deprotonation enthalpy

| substituent | molecule | product | deprotonation enthalpy (kcal/mol) |
| --- | --- | --- | --- |
| nitro | COC(=O)CC(C)(C)[N+](=O)[O-] | COC(=O)[CH-]C(C)(C)[N+](=O)[O-] | 358.3 |
| amino | COC(=O)CC(C)(C)N | COC(=O)[CH-]C(C)(C)N | 366.8 |
| aminomethyl | COC(=O)CC(C)(C)CN | COC(=O)[CH-]C(C)(C)CN | 367.7 |
| vinyl | C=CC(C)(C)CC(=O)OC | C=CC(C)(C)[CH-]C(=O)OC | 369.2 |
| H | COC(=O)CC(C)C | COC(=O)[CH-]C(C)C | 371.6 |

| substituent | molecule | product | deprotonation enthalpy (kcal/mol) |
| --- | --- | --- | --- |
| formyl | O=CC(O)C(=O)CF | O=CC([O-])C(=O)CF | 350.0 |
| 2-thienyl | O=C(CF)C(O)c1cccs1 | O=C(CF)C([O-])c1cccs1 | 350.9 |
| carbamoyl | NC(=O)C(O)C(=O)CF | NC(=O)C([O-])C(=O)CF | 352.9 |
| methoxymethyl | COCC(O)C(=O)CF | COCC([O-])C(=O)CF | 359.9 |
| H | O=C(CO)CF | O=C(C[O-])CF | 362.1 |

Hydrolysis of the sulfonate or sulfate with O

| substituent | molecule | product | reaction enthalpy (kcal/mol) |
| --- | --- | --- | --- |
| trifluoromethoxy | CC(OC(F)(F)F)OS(C)(=O)=O | CC(O)OC(F)(F)F + CS(=O)(=O)O | -0.4 |
| acetyl | CC(=O)C(C)OS(C)(=O)=O | CC(=O)C(C)O + CS(=O)(=O)O | 1.8 |
| vinyl | C=CC(C)OS(C)(=O)=O | C=CC(C)O + CS(=O)(=O)O | 3.5 |
| methyl | CC(C)OS(C)(=O)=O | CC(C)O + CS(=O)(=O)O | 4.9 |
| 4-methoxyphenyl | COc1ccc(C(C)OS(C)(=O)=O)cc1 | COc1ccc(C(C)O)cc1 + CS(=O)(=O)O | 5.9 |